Calculated reaction enthalpies from bond strengths (isolated molecules, 298.15 K, bond dissociation enthalpies in kcal/mol, machine-learned potential, ±0.4 kcal/mol)

O=COCCCC(=O)O + C -> CCCCC(=O)O + O=CO; broken C-O in O=COCCCC(=O)O 92.5, C-H in C 104.7; formed C-C in CCCCC(=O)O 89.6, O-H in O=CO 112.0; ΔH 197.2 - 201.6 = -4.4 kcal/mol

OCC(Br)CO + O -> OCC(Br)COO + [H][H]; broken O-H in OCC(Br)CO 105.7, O-H in O 118.6; formed O-O in OCC(Br)COO 42.9, H-H in [H][H] 104.1; ΔH 224.3 - 147.0 = 77.3 kcal/mol

CCCC#CCS + N -> NCCC#CCS + C; broken C-C in CCCC#CCS 90.8, N-H in N 107.2; formed C-N in NCCC#CCS 87.6, C-H in C 104.7; ΔH 198.0 - 192.3 = 5.7 kcal/mol

O=CC1CO1 + Br -> O=CC1OC1Br + [H][H]; broken C-H in O=CC1CO1 103.9, Br-H in Br 87.2; formed C-Br in O=CC1OC1Br 72.5, H-H in [H][H] 104.1; ΔH 191.1 - 176.6 = 14.5 kcal/mol